**Isomers of C16H18, calculated (isolated molecules, 298.15 K, ±0.011 eV)**

isomer: relative enthalpy (eV)
CC#C[C@@H]1C=CCC[C@@H]1c1ccc(C)cc1: 0.024
CC#C[C@@H]1C=CCC[C@H]1c1ccc(C)cc1: 0.000